Enthalpies of isomers, computed (isolated molecules, 298.15 K, from a machine-learned potential, ±1 kJ/mol):

**C13H11N7O**

{"isomer": "O[C@@H](c1cccc(/C=N/c2cccnn2)c1)c1nn[nH]n1", "enthalpy_above_the_lowest_of_these_kj_per_mol": 0}
{"isomer": "O[C@@H](c1cccc(/C=N\\c2cccnn2)c1)c1nn[nH]n1", "enthalpy_above_the_lowest_of_these_kj_per_mol": 9}

**C6H11ClFN**

{"isomer": "CN(/C=C/CF)CCCl", "enthalpy_above_the_lowest_of_these_kj_per_mol": 0}
{"isomer": "CN(/C=C\\CF)CCCl", "enthalpy_above_the_lowest_of_these_kj_per_mol": 17}

**C11H19NS**

{"isomer": "C1CS[C@@H]2C[C@@H]3CNC[C@@H]3C[C@H]2C1", "enthalpy_above_the_lowest_of_these_kj_per_mol": 0}
{"isomer": "C1CS[C@@H]2C[C@@H]3CNC[C@H]3C[C@H]2C1", "enthalpy_above_the_lowest_of_these_kj_per_mol": 1}
{"isomer": "C1CS[C@@H]2C[C@@H]3CNC[C@H]3C[C@@H]2C1", "enthalpy_above_the_lowest_of_these_kj_per_mol": 11}
{"isomer": "C1CS[C@@H]2C[C@@H]3CNC[C@@H]3C[C@@H]2C1", "enthalpy_above_the_lowest_of_these_kj_per_mol": 11}